Enthalpies of isomers, computed (gas phase, 298.15 K)

C17H25N3O2S (±1.4 kJ/mol)

| isomer | ΔH relative to the lowest isomer listed (kJ/mol) |
| --- | --- |
| Cc1nccn1C#C[C@@H]1CCC[C@@H]2CC[C@H](C)N[C@@]21S(C)(=O)=O | 0 |
| Cc1nccn1C#C[C@@H]1CCC[C@@H]2CC[C@@H](C)N[C@@]21S(C)(=O)=O | 16 |
| Cc1nccn1C#C[C@@H]1CCC[C@@H]2CC[C@H](C)N[C@]21S(C)(=O)=O | 22 |
| Cc1nccn1C#C[C@@H]1CCC[C@H]2CC[C@@H](C)N[C@@]21S(C)(=O)=O | 38 |

C7H5NO2 (±0.8 kJ/mol)

| isomer | ΔH relative to the lowest isomer listed (kJ/mol) |
| --- | --- |
| C#C/C=C/C(=O)OCC#N | 0 |
| C#C/C=C\C(=O)OCC#N | 10 |

C9H13BN2O3S2 (±1.1 kJ/mol)

| isomer | ΔH relative to the lowest isomer listed (kJ/mol) |
| --- | --- |
| OB(O)[C@@]1(S)CCCO[C@H]1Sc1cncnc1 | 0 |
| OB(O)[C@@]1(S)CCCO[C@@H]1Sc1cncnc1 | 2 |

C5H3NO3 (±1.7 kJ/mol)

| isomer | ΔH relative to the lowest isomer listed (kJ/mol) |
| --- | --- |
| N#C[C@@H]1CC(=O)OC1=O | 0 |
| C#CCC(=C=O)[N+](=O)[O-] | 539 |

C10H9ClF3N (±1 kJ/mol)

| isomer | ΔH relative to the lowest isomer listed (kJ/mol) |
| --- | --- |
| FC(F)(F)c1ccc(/C=N/CCCl)cc1 | 0 |
| FC(F)(F)c1ccc(/C=N\CCCl)cc1 | 26 |

C14H16O (±1 kJ/mol)

| isomer | ΔH relative to the lowest isomer listed (kJ/mol) |
| --- | --- |
| C=C[C@@H]1CC[C@@H](c2ccc(C)cc2)C1=O | 0 |
| C=C[C@@H]1CC[C@H](c2ccc(C)cc2)C1=O | 1 |

C10H9NO3 (±1 kJ/mol)

| isomer | ΔH relative to the lowest isomer listed (kJ/mol) |
| --- | --- |
| C=C/C=C(\C(N)=O)C(=O)c1ccco1 | 0 |
| C=C/C=C(/C(N)=O)C(=O)c1ccco1 | 1 |

C9H14O2 (±0.9 kJ/mol)

| isomer | ΔH relative to the lowest isomer listed (kJ/mol) |
| --- | --- |
| COC/C=C/[C@@H](C=O)C1CC1 | 0 |
| COC/C=C\[C@@H](C=O)C1CC1 | 6 |